Geometry of c1ccc(SC[C@@H]2CCC[C@H]3CCCO[C@H]32)cc1, C16H22OS (calculated, isolated molecules, Å, at the energy minimum)

40
c1ccc(SC[C@@H]2CCC[C@H]3CCCO[C@H]32)cc1 C16H22OS
H -0.03 -2.32 1.54
H 0.65 0.58 4.02
C 1.01 0.12 -2.89
C 0.90 -0.78 0.35
C -0.35 0.23 -2.59
H 2.97 -0.23 0.49
H -1.08 -1.00 3.18
C 2.18 -0.58 1.16
C 0.79 1.92 -4.49
H 1.21 -1.05 3.67
O -1.40 -1.28 0.39
H -2.18 1.27 -3.01
H 2.50 -1.54 1.57
C -0.24 -1.28 1.23
H 2.86 0.57 2.86
C -1.12 1.19 -3.25
H 1.68 -2.62 -0.49
C -2.67 0.38 1.61
C 1.94 0.41 2.29
C 1.11 -1.74 -0.82
H -3.38 0.42 2.43
C 0.85 -0.12 3.21
H 1.65 1.38 1.87
H -3.41 -1.24 0.36
C -1.27 0.81 2.09
H 1.25 2.57 -5.23
H -1.35 1.50 2.94
C -0.46 -0.42 2.49
H -0.82 -0.40 -1.85
C -2.61 -1.05 1.08
H -2.72 -1.78 1.89
H 2.63 0.90 -4.07
S 2.10 -1.06 -2.17
C -0.56 2.03 -4.20
H 0.16 -2.10 -1.21
H -0.76 1.36 1.30
H -3.02 1.05 0.83
H -1.17 2.77 -4.70
C 1.57 0.98 -3.84
H 0.60 0.18 -0.05

Rotational constants (GHz): 0.583, 0.263, 0.217